Isomers of C7H8N2O2 (calculated, isolated molecules, 298.15 K, ±0.9 kJ/mol)

{"isomer": "CC(=O)N/C=C/c1ncco1", "delta_h_relative_to_the_lowest_isomer_listed_kj_per_mol": 25.6}
{"isomer": "CC(=O)N/C=C\\c1ncco1", "delta_h_relative_to_the_lowest_isomer_listed_kj_per_mol": 0.0}